## Geometry (computed, isolated molecules, Å, at the energy minimum)

21
C5H8N4O3S
C 0.2887 -1.3903 0.5607
H -1.9643 2.4829 -2.4673
N 0.2349 1.3050 -3.1731
H -2.2103 1.4849 -1.0609
H -1.0264 0.2110 2.6431
O -1.6426 -0.0152 0.2491
C 1.2575 0.4219 -2.9461
H 1.1096 -1.7607 -0.0471
H 2.1117 0.3523 -3.5967
N -1.7721 1.6452 -1.9509
O 2.0060 -1.5309 2.4999
N 1.1503 -0.3432 -1.8941
C -0.2310 -0.3598 3.1127
H -0.3222 -2.2056 0.9409
N -0.0641 0.0698 -1.3687
O 1.5195 0.7002 1.5096
H 0.2086 0.1908 3.9412
C -0.5805 1.0665 -2.1762
S 1.0795 -0.5873 1.9556
C -0.5730 -0.4042 -0.1765
H -0.5799 -1.3332 3.4448

Structure: CS(=O)(=O)CC(=O)n1ncnc1N

29
C6H11ClN6O4S
C -0.6799 0.3747 -0.0386
H -0.0410 0.8990 -2.0359
H 2.6049 0.7571 -1.1509
C -0.1008 0.0142 -1.4055
H 0.1688 2.3850 0.0449
N -2.0808 0.7269 -0.2274
O -0.1697 -2.5602 -0.3709
H 1.4347 -1.0964 1.3201
H -0.6666 1.8632 1.5112
H -0.5348 -3.4256 -0.1741
N -2.4496 1.7810 -0.9819
C 1.4790 -1.8376 -1.6785
Cl -3.2257 -1.2126 1.2213
N -4.2517 0.7997 -0.2233
H -0.6869 -0.5216 0.5767
H 2.4099 -0.5157 2.7061
H -0.7628 -0.7102 -1.8776
C -3.2066 0.1483 0.2210
C 1.4862 -0.3908 2.1448
O 2.1916 0.3155 -1.9116
S 1.5602 1.2553 1.5206
H 0.6317 -0.4783 2.8116
C -0.0123 1.5351 0.7045
O 1.5918 2.1603 2.6278
H 2.3198 -1.9885 -2.3393
N -3.7402 1.8123 -0.9703
N 0.8562 -2.8862 -1.2964
N 1.2494 -0.5272 -1.2818
O 2.6249 1.3234 0.5535

Structure: CS(=O)(=O)C[C@H](CN(O)/C=N\O)n1nnnc1Cl

21
C6H8ClN3O2S
O -3.0032 -0.8566 1.3374
H 0.8045 2.2881 -1.0475
C 0.5505 0.7536 1.2897
C -0.9699 0.7488 1.1946
N 2.4113 -1.0839 -1.4076
C 1.2331 1.2955 -1.0960
S -1.6563 -0.8738 0.8560
H -1.3363 1.4483 0.4435
H 1.9390 -1.5277 0.5411
H -2.1550 -1.9894 -1.0921
H -0.7253 -0.9519 -1.3278
H -2.3734 -0.2314 -1.2941
Cl 1.0544 2.3742 1.8671
O -0.7152 -1.8397 1.3495
N 2.3396 -0.2302 -2.4121
C -1.7231 -1.0088 -0.9030
C 1.2312 0.4382 -0.0082
C 1.8679 -0.7697 -0.2270
N 1.7677 0.9571 -2.2695
H -1.4058 1.0159 2.1569
H 0.8643 0.0435 2.0492

Structure: CS(=O)(=O)C[C@H](Cl)c1cnnnc1

36
C10H17N3O5S
H -2.1196 -2.1479 -2.7106
H -0.9962 -4.8373 -3.0644
H 2.0959 1.3318 1.3799
H 2.7153 4.7981 0.4600
H -1.9780 -1.8815 0.5177
C 1.9694 4.1182 0.0545
H 0.1831 0.6661 -1.3639
C -0.5082 -1.8671 -1.7286
N -1.0096 -1.2406 3.2788
C -0.7109 -0.9628 1.9630
O 0.1656 4.8277 1.7837
H -1.1061 2.5988 1.3023
H 0.1487 -1.4352 -2.4986
S 0.9363 3.6792 1.4177
C -0.1235 -1.2439 -0.3952
C -0.1911 2.4766 0.7234
H -0.5882 -2.8477 1.0053
C 0.2965 1.0134 0.7304
H 0.6927 -3.6447 -1.5401
H -1.3689 0.5090 -0.5416
H -0.9867 -3.8260 -1.0128
H 1.3685 4.6197 -0.6988
O -0.1409 0.7647 3.1843
N -0.6972 -0.2745 4.0154
H 2.4361 3.2175 -0.3347
N -0.8061 -3.8461 -3.0771
C -0.1772 0.2783 1.9456
O 1.7073 0.9203 0.5949
H -0.1007 -3.6877 -3.7843
O -1.8525 -1.5308 -2.0171
C -0.9189 -1.8343 0.7787
C -0.3440 -3.3779 -1.7697
H -0.3881 2.8089 -0.2964
O 1.7625 3.0254 2.3988
H 0.9395 -1.4433 -0.2322
C -0.3049 0.2757 -0.4685

Structure: CS(=O)(=O)C[C@]1(O)C[C@H]([C@H](O)CN)Cc2nnoc21